Electron affinities of radicals, calculated (gas phase, 298.15 K, ±0.5 kcal/mol):

{"radical": "[O]c1cccc(-c2ccccc2)c1O", "anion": "[O-]c1cccc(-c2ccccc2)c1O", "electron_affinity_kcal_per_mol": 58.1}
{"radical": "[O]c1c(O)cccc1-c1ccccc1", "anion": "[O-]c1c(O)cccc1-c1ccccc1", "electron_affinity_kcal_per_mol": 59.2}
{"radical": "[NH]C(=O)N1CCC(C=O)CC1=O", "anion": "[NH-]C(=O)N1CCC(C=O)CC1=O", "electron_affinity_kcal_per_mol": 71.1}
{"radical": "NC(=O)N1CC[C](C=O)CC1=O", "anion": "NC(=O)N1CC[C-](C=O)CC1=O", "electron_affinity_kcal_per_mol": 49.4}
{"radical": "NC(=O)N1CCC(C=O)[CH]C1=O", "anion": "NC(=O)N1CCC(C=O)[CH-]C1=O", "electron_affinity_kcal_per_mol": 54.4}